## Calculated enthalpies of isomers (gas phase, 298.15 K)

### C18H28N2O2S (±1.4 kJ/mol)

isomer	relative enthalpy (kJ/mol)
C#CC[C@@H](C)[C@@]1(NC)[C@@H](C)N[C@]2(C)C[C@H]3C[C@@H](C(=O)O)S[C@H]3[C@@H]12	81.6
C#CC[C@@H](C)[C@]1(NC)[C@@H](C)N[C@@]2(C)C[C@@H]3C[C@@H](C(=O)O)S[C@H]3[C@@H]12	10.4
C#CC[C@@H](C)[C@@]1(NC)[C@H]2[C@H]3S[C@@H](C(=O)O)C[C@H]3C[C@@]2(C)N[C@@H]1C	0.0
C#CC[C@@H](C)[C@@]1(NC)[C@H](C)N[C@]2(C)C[C@H]3C[C@H](C(=O)O)S[C@@H]3[C@@H]12	92.7

### C6H10 (±1.2 kJ/mol)

isomer	relative enthalpy (kJ/mol)
CCC1=CCC1	55.0
C=C=CC(C)C	67.4
C#C[C@@H](C)CC	72.6
C/C=C/C1CC1	54.2
C=CCCC=C	38.5
tert-butylacetylene (C#CC(C)(C)C)	64.1
allylcyclopropane (C=CCC1CC1)	63.4
C=C(C)C(=C)C	0.0

### C10H8ClFO2 (±3 kJ/mol)

isomer	relative enthalpy (kJ/mol)
O=C(Cl)CCC(=O)c1ccc(F)cc1	0.0
O=C1OC[C@@H](c2ccc(Cl)cc2)[C@@H]1F	22.9
O=C(F)/C=C/[C@@H](O)c1ccc(Cl)cc1	43.0
O=C1OC[C@@H](F)[C@@H]1c1ccc(Cl)cc1	5.6
O=C(CF)C(=O)Cc1ccc(Cl)cc1	78.9
O=C1OC[C@@H](Cl)[C@@H]1c1ccc(F)cc1	3.7
O=C(CCl)C(=O)Cc1ccc(F)cc1	68.8
O=C1OC[C@@H](c2ccc(F)cc2)[C@@H]1Cl	13.9

### C8H9NO3 (±0.9 kJ/mol)

isomer	relative enthalpy (kJ/mol)
C#CCC(=C)CO/C=C\[N+](=O)[O-]	18.2
C#CCC(=C)CO/C=C/[N+](=O)[O-]	0.0

### C17H14N2O (±1.3 kJ/mol)

isomer	relative enthalpy (kJ/mol)
C(=N\c1cccc2ccccc12)/[C@@H]1CCc2ocnc21	0.0
C(=N/c1cccc2ccccc12)/[C@@H]1CCc2ocnc21	8.5

### C7H16N4OS2 (±1 kJ/mol)

isomer	relative enthalpy (kJ/mol)
NC(=O)N1CSCCC[C@@]1(N)[C@H](N)S	6.0
NC(=O)N1CSCCC[C@@]1(N)[C@@H](N)S	0.0

### C7H11ClFN5OS (±1.1 kJ/mol)

isomer	relative enthalpy (kJ/mol)
NCN[C@@H](C[C@@H](O)Cl)Sc1nnncc1F	16.3
NCN[C@@H](C[C@H](O)Cl)Sc1nnncc1F	0.0

### C10H18O (±0.9 kJ/mol)

isomer	relative enthalpy (kJ/mol)
C1COCC[C@@H]2CCC[C@@H]2C1	5.2
C1COCC[C@@H]2CCC[C@H]2C1	0.0